Calculated tautomeric equilibria (gas phase, 298.15 K, ±0.016 eV)

| tautomer A | tautomer B | ΔH (A to B) (eV) | ΔG (A to B) (eV) | B at equilibrium (%) |
| --- | --- | --- | --- | --- |
| CC=CC(=O)CBr | C=CC=C(O)CBr | 0.335 | 0.368 | <1 |
| CC=CC(=O)CBr | C=CCC(=O)CBr | 0.194 | 0.203 | <1 |
| CC=CC(=O)CBr | C=CCC(O)=CBr | 0.488 | 0.515 | <1 |
| CC=CC(=O)CBr | CC=CC(O)=CBr | 0.258 | 0.290 | <1 |
| CC=CC(=O)CCC#N | C=CCC(=O)CCC#N | 0.206 | 0.201 | <1 |
| CC=CC(=O)CCC#N | C=CC=C(O)CCC#N | 0.469 | 0.482 | <1 |
| CC=CC(=O)CCC#N | C=CCC(O)=CCC#N | 0.629 | 0.650 | <1 |
| CC=CC(=O)CCC#N | CC=CC(O)=CCC#N | 0.464 | 0.494 | <1 |